Distorted molecules: calculated positions (Å) and forces (eV/Å, ±0.009); atoms in the order of the SMILES, hydrogens last

# N#CC/C=C/C=C\[N+](=O)[O-]

Energy above the relaxed shape: 5.787 eV

atom,x (Å),y (Å),z (Å),Fx (eV/Å),Fy (eV/Å),Fz (eV/Å)
N1,2.888,1.844,2.862,0.938,0.747,3.194
C2,2.560,1.581,1.814,-1.528,-1.285,-5.421
C3,2.150,1.235,0.335,-4.685,-5.664,10.254
C4,1.280,-0.089,0.344,-4.271,0.318,-1.308
C5,-0.121,-0.087,-0.264,7.219,3.040,2.965
C6,-0.918,-1.213,-0.267,21.345,1.807,8.976
C7,-1.955,-1.434,-0.624,-21.015,-6.677,-5.785
N8,-2.758,-0.501,-1.198,-4.887,3.254,-6.393
O9,-3.986,-0.932,-1.702,4.751,1.589,2.606
O10,-2.266,0.632,-1.570,-1.941,-2.897,1.398
H11,1.640,1.950,0.013,-4.215,6.038,-2.942
H12,2.921,1.063,-0.120,8.454,-1.591,-5.111
H13,1.636,-0.995,0.909,-0.142,0.964,-0.979
H14,-0.474,0.907,-0.442,-0.068,0.083,-0.688
H15,-0.408,-1.969,0.353,-0.245,-0.250,-0.768
H16,-2.498,-2.381,-0.514,0.289,0.525,0.001

Bond to hydrogen, length, relaxed length, force on H away from its neighbour:
C3–H11 0.935 1.089 7.926
C3–H12 0.912 1.091 10.001
C4–H13 1.126 1.084 -1.312
C5–H14 1.070 1.078 0.214
C6–H15 1.103 1.085 -0.374
C7–H16 1.097 1.076 -0.596

# COC[C@@H]1C[C@@H]1/C=C\N(C)C

Energy above the relaxed shape: 3.803 eV

atom,x (Å),y (Å),z (Å),Fx (eV/Å),Fy (eV/Å),Fz (eV/Å)
C1,-0.180,2.356,-1.595,-1.773,7.389,3.940
O2,0.061,1.155,-1.391,0.606,-10.308,-0.324
C3,-1.161,0.200,-1.616,4.345,0.620,6.632
C4,-0.816,-1.211,-1.437,-0.746,0.503,0.637
C5,-1.979,-2.150,-0.839,5.865,-2.130,-3.020
C6,-0.697,-1.762,-0.104,-0.859,-2.746,1.493
C7,-0.915,-1.166,1.195,0.354,4.588,2.933
C8,-0.140,-0.222,1.896,-2.011,-2.190,-0.517
N9,1.182,-0.047,1.740,1.620,0.263,-0.827
C10,1.976,-0.704,0.674,2.413,-0.329,6.400
C11,1.602,1.273,2.017,0.450,2.410,0.097
H12,0.640,3.010,-1.352,1.215,-0.019,-0.517
H13,-0.825,2.756,-0.739,-0.481,0.013,-0.860
H14,-0.595,2.664,-2.465,-1.341,0.747,-3.103
H15,-1.600,0.348,-2.448,-2.677,1.648,-6.120
H16,-1.774,0.450,-0.791,-1.013,0.693,0.721
H17,-0.144,-1.520,-2.163,0.950,-1.264,-1.263
H18,-1.952,-3.139,-1.376,-0.678,1.258,0.957
H19,-2.771,-1.586,-0.672,-3.776,1.778,0.847
H20,-0.107,-2.648,0.074,0.564,-0.131,-0.898
H21,-1.891,-1.045,1.631,-0.698,-0.755,-0.398
H22,-0.559,0.377,2.781,0.441,-1.169,-1.456
H23,1.808,-0.381,-0.204,-1.619,2.774,-6.260
H24,3.072,-0.490,0.867,-1.226,-0.297,0.129
H25,1.851,-1.739,0.638,-0.325,-1.657,0.521
H26,0.995,1.771,2.784,0.478,-0.785,0.613
H27,1.458,2.063,1.265,-0.238,-0.620,-1.039
H28,2.670,1.351,2.180,0.160,-0.283,0.681

Bond to hydrogen, length, relaxed length, force on H away from its neighbour:
C1–H12 1.077 1.088 0.797
C1–H13 1.144 1.094 -0.368
C1–H14 1.012 1.094 3.445
C3–H15 0.952 1.097 6.837
C3–H16 1.058 1.096 1.313
C4–H17 1.036 1.081 1.878
C5–H18 1.126 1.079 -1.578
C5–H19 0.987 1.082 4.191
C6–H20 1.079 1.082 0.268
C7–H21 1.076 1.084 0.387
C8–H22 1.148 1.085 -1.894
C10–H23 0.950 1.092 7.011
C10–H24 1.133 1.090 -1.220
C10–H25 1.043 1.085 1.665
C11–H26 1.098 1.088 -0.192
C11–H27 1.100 1.098 0.296
C11–H28 1.083 1.088 0.240

# C/N=C(/CCC(=O)O)c1ccc(C(F)(F)F)cc1

Energy above the relaxed shape: 2.020 eV

atom,x (Å),y (Å),z (Å),Fx (eV/Å),Fy (eV/Å),Fz (eV/Å)
C1,-1.252,1.994,-1.505,-1.504,0.827,-4.033
N2,-1.811,0.789,-1.160,0.046,-5.427,3.985
C3,-1.100,-0.150,-0.491,-1.148,1.585,-1.995
C4,-1.731,-1.466,0.057,-1.899,1.313,-3.696
C5,-3.212,-1.261,0.433,-0.340,0.990,-2.292
C6,-3.320,-0.347,1.571,-0.374,0.614,1.338
O7,-2.393,-0.062,2.288,-0.174,0.345,0.123
O8,-4.598,0.079,1.816,0.624,-2.094,-3.036
C9,0.410,-0.128,-0.355,-1.476,0.864,-0.754
C10,1.231,-0.032,-1.436,0.763,-0.717,-2.608
C11,2.671,-0.015,-1.339,-4.064,0.050,0.410
C12,3.179,0.005,-0.121,-0.957,0.386,5.576
C13,4.628,0.061,0.120,0.994,-0.522,2.434
F14,5.269,0.579,-0.867,1.017,0.872,-1.512
F15,4.995,0.793,1.262,-0.836,-0.950,-1.424
F16,5.150,-1.180,0.318,-0.287,0.401,0.097
C17,2.290,0.003,1.124,2.216,-0.283,-3.703
C18,0.964,-0.073,0.900,-2.223,-0.237,4.430
H19,-0.277,2.075,-1.207,2.574,0.792,0.540
H20,-1.357,1.972,-2.671,0.642,0.588,1.732
H21,-1.879,2.827,-1.203,-0.004,0.033,0.265
H22,-1.176,-1.764,0.869,1.238,-0.862,1.730
H23,-1.647,-2.210,-0.805,-0.060,0.694,1.270
H24,-3.734,-2.148,0.730,-0.127,-0.796,-0.003
H25,-3.822,-0.794,-0.425,1.061,-0.805,1.130
H26,-4.590,0.592,2.568,0.184,1.814,2.690
H27,0.794,-0.097,-2.472,0.418,0.245,1.234
H28,3.234,-0.001,-2.186,1.489,0.069,-2.131
H29,2.725,-0.008,2.087,0.394,0.161,0.670
H30,0.222,-0.094,1.862,1.810,0.050,-2.469

Bond to hydrogen, length, relaxed length, force on H away from its neighbour:
C1–H19 1.023 1.091 2.674
C1–H20 1.171 1.090 -1.793
C1–H21 1.085 1.089 0.101
C4–H22 1.028 1.089 2.285
C4–H23 1.142 1.093 -1.415
C5–H24 1.071 1.091 0.720
C5–H25 1.152 1.087 -1.730
O8–H26 0.910 0.966 3.246
C10–H27 1.126 1.082 -1.311
C11–H28 1.017 1.080 2.600
C17–H29 1.057 1.079 0.771
C18–H30 1.215 1.084 -3.061

# N#C[C@@](N)(CCCl)C(N)=O

Energy above the relaxed shape: 1.507 eV

atom,x (Å),y (Å),z (Å),Fx (eV/Å),Fy (eV/Å),Fz (eV/Å)
N1,-0.940,2.445,1.119,-4.821,21.726,12.176
C2,-0.747,1.572,0.632,4.837,-21.743,-12.213
C3,-0.467,0.370,-0.180,0.017,0.024,0.108
N4,-1.093,0.441,-1.495,-0.029,0.007,-0.025
C5,1.053,0.231,-0.385,-0.026,0.013,0.012
C6,1.851,0.165,0.903,-0.012,0.005,-0.041
Cl7,3.588,0.065,0.503,-0.004,0.002,0.007
C8,-0.966,-0.865,0.598,0.000,-0.006,-0.034
N9,-1.438,-1.852,-0.188,-0.003,-0.009,0.024
O10,-0.864,-0.924,1.806,-0.005,0.008,-0.020
H11,-2.050,0.765,-1.417,0.023,-0.009,-0.005
H12,-0.601,1.109,-2.076,-0.007,-0.013,0.006
H13,1.391,1.091,-0.967,0.002,-0.006,-0.003
H14,1.226,-0.664,-0.982,0.010,-0.010,-0.009
H15,1.713,1.056,1.508,0.006,0.002,0.010
H16,1.605,-0.708,1.495,0.001,-0.009,0.013
H17,-1.505,-1.707,-1.180,0.004,0.002,0.001
H18,-1.731,-2.710,0.241,0.006,0.014,-0.008

Bond to hydrogen, length, relaxed length, force on H away from its neighbour:
N4–H11 1.013 1.013 -0.025
N4–H12 1.013 1.013 -0.015
C5–H13 1.092 1.092 -0.003
C5–H14 1.090 1.090 0.015
C6–H15 1.086 1.086 0.006
C6–H16 1.083 1.083 0.014
N9–H17 1.005 1.005 -0.001
N9–H18 1.003 1.003 -0.017

# O=C(OCOC(F)(F)F)OCc1ccccc1

Energy above the relaxed shape: 2.340 eV

atom,x (Å),y (Å),z (Å),Fx (eV/Å),Fy (eV/Å),Fz (eV/Å)
O1,-0.376,-0.709,-1.363,-0.055,-0.348,0.441
C2,-0.205,-1.098,-0.226,6.305,5.640,-4.191
O3,-0.880,-1.783,0.486,-7.208,-6.524,3.295
C4,-2.112,-2.337,-0.218,0.642,3.660,-1.399
O5,-1.827,-3.359,-1.150,0.410,1.790,0.887
C6,-1.874,-4.522,-0.595,-0.025,-4.276,3.359
F7,-1.589,-5.474,-1.438,0.164,0.183,-0.612
F8,-3.109,-4.829,-0.064,0.888,0.674,-0.534
F9,-1.004,-4.738,0.518,-1.267,1.141,-1.965
O10,0.896,-0.766,0.543,-0.753,-0.985,-0.018
C11,1.833,0.093,-0.009,1.679,0.624,-2.819
C12,1.395,1.503,0.092,3.247,-1.381,7.846
C13,1.624,2.104,1.430,-0.909,2.045,-1.716
C14,1.274,3.459,1.659,-1.214,-1.697,-3.452
C15,0.627,4.215,0.595,1.569,-1.612,1.000
C16,0.489,3.547,-0.615,-0.445,2.443,0.760
C17,0.905,2.247,-0.825,-2.315,2.556,-3.065
H18,-2.468,-1.473,-0.890,0.477,-1.394,1.311
H19,-2.807,-2.565,0.570,0.118,-0.556,0.116
H20,2.844,-0.064,0.499,-1.580,0.003,-0.631
H21,1.935,-0.033,-1.147,0.093,-0.662,1.553
H22,2.133,1.620,2.235,0.083,-0.720,0.128
H23,1.357,3.871,2.593,0.512,0.955,2.100
H24,0.416,5.277,0.732,-0.215,-0.490,-0.134
H25,0.047,4.144,-1.394,-0.052,-0.280,-0.496
H26,0.683,1.844,-1.754,-0.154,-0.789,-1.767

Bond to hydrogen, length, relaxed length, force on H away from its neighbour:
C4–H18 1.151 1.083 -1.959
C4–H19 1.075 1.084 0.127
C11–H20 1.142 1.085 -1.679
C11–H21 1.149 1.086 -1.457
C13–H22 1.068 1.083 0.462
C14–H23 1.024 1.080 2.341
C15–H24 1.091 1.080 -0.452
C16–H25 1.076 1.081 0.225
C17–H26 1.037 1.081 1.923

# CC(=O)NC[C@@H](OC(C)=O)P(C)C

Energy above the relaxed shape: 10.410 eV

atom,x (Å),y (Å),z (Å),Fx (eV/Å),Fy (eV/Å),Fz (eV/Å)
C1,-0.319,3.446,1.454,-1.305,6.356,0.284
C2,-0.512,2.076,1.528,-3.123,-4.677,1.168
O3,0.040,1.463,2.411,-0.199,-1.204,-0.924
N4,-1.759,1.479,0.663,4.271,3.389,1.051
C5,-1.636,0.079,0.396,0.934,-1.868,1.607
C6,-0.785,-0.623,-0.763,2.335,2.094,7.341
O7,0.636,-0.488,-0.170,-0.101,1.665,-2.240
C8,1.312,0.859,-0.584,5.917,-14.765,9.894
C9,2.700,0.705,0.169,-6.161,-6.955,3.998
O10,0.741,1.601,-1.101,-6.597,10.866,-7.514
P11,-1.139,-2.303,-0.967,-2.327,0.155,-4.885
C12,-0.447,-3.012,0.391,-23.083,-9.876,-4.158
C13,0.151,-2.521,-2.402,-0.642,5.420,1.177
H14,-0.087,3.999,2.524,-0.332,-1.833,-2.727
H15,0.533,3.608,0.741,-1.054,0.553,0.440
H16,-1.385,3.904,1.139,2.699,-0.471,0.093
H17,-1.827,2.192,-0.103,-0.081,-1.521,0.466
H18,-1.338,-0.357,1.473,-0.378,0.622,-2.563
H19,-2.611,-0.233,0.218,-2.050,-0.807,-0.176
H20,-0.803,-0.061,-1.576,-0.316,2.250,-3.903
H21,3.200,-0.230,-0.236,-1.001,0.659,1.561
H22,2.444,0.930,1.275,1.023,-0.718,-1.977
H23,3.053,1.337,-0.360,6.093,8.956,-5.070
H24,-0.603,-4.254,0.127,0.805,3.050,0.437
H25,-1.036,-3.075,1.255,-1.018,0.771,1.165
H26,0.316,-2.892,0.540,25.428,4.131,5.081
H27,0.039,-1.867,-3.368,-0.195,-0.884,2.184
H28,1.091,-2.321,-1.922,0.626,-0.037,-0.172
H29,0.036,-3.447,-2.672,-0.168,-5.322,-1.636

Bond to hydrogen, length, relaxed length, force on H away from its neighbour:
C1–H14 1.227 1.085 -3.268
C1–H15 1.123 1.091 -0.999
C1–H16 1.202 1.088 -2.597
N4–H17 1.049 1.004 -1.369
C5–H18 1.200 1.088 -2.621
C5–H19 1.039 1.091 2.196
C6–H20 0.989 1.093 4.495
C9–H21 1.135 1.087 -1.541
C9–H22 1.157 1.089 -2.255
C9–H23 0.897 1.085 11.703
C12–H24 1.279 1.089 -3.149
C12–H25 1.048 1.088 1.487
C12–H26 0.787 1.089 26.257
C13–H27 1.172 1.091 -2.275
C13–H28 1.074 1.090 0.464
C13–H29 0.971 1.089 5.548